Geometry (calculated, isolated molecules, Å, at the energy minimum)

25
C9H10N2O4
C -0.2311 0.7340 1.4241
H 1.7203 -3.4843 1.2338
C 0.4178 -1.8398 1.1922
H 1.6221 1.6765 0.9330
O -0.1113 1.1990 2.7532
C 0.8390 0.9431 -0.9174
H -0.5153 2.0741 2.7528
C 0.1441 -0.6801 1.3707
O -2.1560 -0.4685 -2.4562
H 0.7316 -4.3580 -0.6883
O -0.7568 3.4171 1.1214
C -0.9781 -0.6512 -1.8585
H 1.3774 1.6509 -1.5507
H -0.6505 -1.6609 -1.6763
H 0.0078 -3.8749 1.4555
C 0.6349 1.5691 0.4689
N -1.3406 1.4966 -2.0342
C 0.7073 -3.2406 0.9075
N -2.3441 0.9393 -2.5437
O 0.5688 -3.4316 -0.4997
H 0.4842 3.5944 -0.4458
C -0.4342 0.5580 -1.5842
H -1.2723 0.8109 1.0925
C 0.0736 2.9697 0.3652
H 1.4614 0.0572 -0.8157

Structure: O=C[C@H](Cc1conn1)[C@H](O)C#CCO

26
C8H12N2O3S
C -1.1850 -0.4391 -1.1497
H -0.6780 -1.4878 2.0730
H -0.6211 -1.0880 -4.2945
C -0.0217 1.5749 -0.4424
C 0.5327 0.0417 2.8973
N -0.7816 -1.3782 -3.3446
C 0.6029 1.6200 -1.6831
H 1.2962 2.4187 -1.9047
H 2.3659 -1.5344 1.9942
N -0.6683 -0.5090 2.3126
C -0.9064 0.5330 -0.1963
C 2.0650 -0.7442 1.2988
H -1.9044 -1.2157 -0.9272
O -2.8461 -0.3991 1.2189
S -1.6717 0.3929 1.3878
H 0.2677 0.9647 3.4016
H 0.8455 0.7000 -3.6052
H 1.3356 -1.1446 0.5898
H -1.6659 -1.8494 -3.2501
O 1.5538 0.3724 1.9955
C -0.5558 -0.3840 -2.3934
O -1.6997 1.6877 1.9820
H 0.1705 2.3156 0.3174
C 0.3473 0.6524 -2.6456
H 2.9350 -0.4030 0.7469
H 0.8877 -0.6975 3.6209

Structure: COCNS(=O)(=O)c1cccc(N)c1

46
C16H24N2OS3
S -0.1301 -4.4908 -1.1797
C 1.1606 1.9204 0.6676
H 0.3282 0.0778 1.4839
H 0.3990 -1.8167 -1.5891
H 1.8493 1.3416 -5.6539
H 2.0239 1.6153 1.2581
H 1.0032 2.6501 -1.2289
H 0.3086 0.5785 -5.2394
N 1.4875 1.8890 -0.7664
H 2.0878 -0.1040 -3.6402
H -1.1845 0.2489 3.2850
C 0.8811 0.6609 -1.3054
C -2.7213 1.7215 3.5845
S -3.5376 3.1569 3.0829
C -4.3164 2.0554 5.2542
H 0.8367 -5.3987 0.8274
H 2.3690 1.5991 -3.2212
C -4.5792 3.1214 4.4440
C -0.0272 0.9388 0.9147
H -4.8577 1.8522 6.1647
C 1.8633 -0.4838 -1.0714
C 2.0236 -2.8951 -1.1163
C -3.2514 1.2549 4.7614
O 0.5343 0.8291 -2.6525
C 1.6230 0.8820 -3.5719
H -1.1486 1.1613 -0.9390
H -1.6042 2.4435 1.1948
H 0.5874 2.2753 -4.8384
H 2.1794 -4.9962 -1.6020
C -1.6305 1.1280 2.8309
H -0.4149 -4.1795 1.1619
H 2.8331 -0.2126 -1.4907
H -2.8825 0.3650 5.2496
H 0.9084 2.9376 0.9640
C -0.4084 0.4893 -0.5004
H 3.1057 -2.8044 -1.2155
H -0.8182 -0.5203 -0.5170
N 1.4054 -1.7268 -1.6665
C -1.1557 1.5669 1.6584
C 1.5249 -4.1516 -1.8105
H -5.3233 3.8886 4.5734
H 1.4571 -3.9880 -2.8840
S 1.7248 -3.1623 0.7024
C 0.4317 -4.4344 0.5300
C 1.0568 1.2960 -4.9080
H 1.9982 -0.5802 0.0143

Structure: CCO[C@]1(CN[C@@H]2CSCS2)C[C@H](/C=C/c2cccs2)CN1